**Isomers, calculated (isolated molecules, 298.15 K, from a machine-learned potential, ±2 kJ/mol)**

C10H13NO2:

| isomer | relative enthalpy (kJ/mol) |
| --- | --- |
| OCC[C@@H]1N[C@H]1Oc1ccccc1 | 224.0 |
| C=CCC(O)(O)c1ccc(N)cc1 | 95.3 |
| COCNC(=O)Cc1ccccc1 | 76.7 |
| COC(=O)c1ccc(C(C)C)cn1 | 60.9 |
| CC(=O)N(CCO)c1ccccc1 | 59.7 |
| COC(=O)c1cc(C(C)C)ccn1 | 58.8 |
| COC(=O)c1cccc(C(C)C)n1 | 51.4 |
| CC(=O)O[C@@H](C)Cc1ccncc1 | 38.3 |
| NC(=O)[C@@H](CCO)c1ccccc1 | 27.1 |
| CNC(=O)OCCc1ccccc1 | 23.4 |
| NC(=O)c1cccc(CCCO)c1 | 22.1 |
| CC(C)(C)c1ccc(C(=O)O)nc1 | 0.0 |

C6H9F2NO:

| isomer | relative enthalpy (kJ/mol) |
| --- | --- |
| C=CCC[C@@H](N=O)C(F)F | 286.7 |
| C=C[C@@H](N)O/C=C\C(F)F | 146.4 |
| OCC/C=C/C=N/C(F)F | 103.7 |
| NC[C@@H](C=O)/C=C/C(F)F | 98.0 |
| C=CCN(C=O)CC(F)F | 56.4 |
| N[C@@H]1CC[C@@H](C(F)F)C1=O | 0.0 |

C8H16OSSi:

| isomer | relative enthalpy (kJ/mol) |
| --- | --- |
| C=C[C@@H]([SiH3])C[C@@H](C=C)[S@](C)=O | 285.2 |
| C[S@@](=O)C=C=CC[Si](C)(C)C | 198.3 |
| C=C(/C=C/[S@@](C)=O)[Si](C)(C)C | 147.6 |
| C=C[C@@H](O/C=C\S)[Si](C)(C)C | 134.6 |
| C=C(S)CO/C=C/[Si](C)(C)C | 112.5 |
| CSCC(=O)/C=C/[Si](C)(C)C | 36.9 |
| CC(=O)CC(=S)C[Si](C)(C)C | 0.0 |

C6H8O2S:

| isomer | relative enthalpy (kJ/mol) |
| --- | --- |
| C#CCOC(=O)CSC | 141.8 |
| CC(=O)CC(=S)[C@@H]1CO1 | 139.4 |
| C=CC(=O)CCC(=O)S | 11.0 |
| C=C(/C=C/C(=O)O)SC | 10.3 |
| C=C(C)C(=S)CC(=O)O | 0.0 |